# Reaction thermochemistry, calculated (isolated molecules, 298.15 K, ±3 kJ/mol)

reaction	type	ΔH (kJ/mol)	ΔG (kJ/mol)
CSC1CC(CO)OC1=O ⇌ C=C1CC(SC)C(=O)O1 + water (O)	loss of water	36.2	-11.0
CSC1CC(CO)OC1=O + hydrogen peroxide (OO) ⇌ CS(=O)C1CC(CO)OC1=O + water (O)	oxidation of the sulfur atom with hydrogen peroxide	-210.6	-204.6
CSC1CC(CO)OC1=O + methane (C) ⇌ methanol (CO) + CSC1CC(C)OC1=O	exchange of groups with methane	26.0	17.0
CSC1CC(CO)OC1=O + chlorine (ClCl) ⇌ CSC1CC(Cl)(CO)OC1=O + hydrogen chloride (Cl)	chlorination of a saturated carbon	-129.9	-125.8
CSC1CC(Cc2ccccc2)C(=O)O1 + chlorine (ClCl) ⇌ CSC1CC(Cl)(Cc2ccccc2)C(=O)O1 + hydrogen chloride (Cl)	chlorination of a saturated carbon	-118.4	-113.7
CSC1CC(Cc2ccccc2)C(=O)O1 + chlorine (ClCl) ⇌ CSC1CC(Cc2cccc(Cl)c2)C(=O)O1 + hydrogen chloride (Cl)	chlorination of the aromatic ring	-121.9	-119.7
CSC1CC(Cc2ccccc2)C(=O)O1 + chlorine (ClCl) ⇌ CSC1OC(=O)C(Cc2ccccc2)C1Cl + hydrogen chloride (Cl)	chlorination of a saturated carbon	-118.5	-114.4
CSC1CC(Cc2ccccc2)C(=O)O1 + methane (C) ⇌ CSC1CC(C)C(=O)O1 + toluene (Cc1ccccc1)	exchange of groups with methane	14.8	-0.2
CSC1CC(Cc2ccccc2)OC1=O + chlorine (ClCl) ⇌ CSC1CC(Cc2ccc(Cl)cc2)OC1=O + hydrogen chloride (Cl)	chlorination of the aromatic ring	-122.1	-119.2
CSC1CC(Cc2ccccc2)OC1=O + chlorine (ClCl) ⇌ CSC1C(=O)OC(Cc2ccccc2)C1Cl + hydrogen chloride (Cl)	chlorination of a saturated carbon	-116.8	-115.1
CSC1CC(Cc2ccccc2)OC1=O + chlorine (ClCl) ⇌ CSC1CC(C(Cl)c2ccccc2)OC1=O + hydrogen chloride (Cl)	chlorination of a saturated carbon	-116.9	-115.2
CSC1CC(Cc2ccccc2)OC1=O + nitric acid (O[N+](=O)[O-]) ⇌ CSC1CC(Cc2ccc([N+](=O)[O-])cc2)OC1=O + water (O)	nitration of the aromatic ring with nitric acid	-127.0	-121.7
CSC1CC(Cl)C(=O)O1 + chlorine (ClCl) ⇌ CSC1CC(Cl)(Cl)C(=O)O1 + hydrogen chloride (Cl)	chlorination of a saturated carbon	-103.3	-100.2
CSC1CC(Cl)C(=O)O1 + water (O) ⇌ CSC1CC(O)C(=O)O1 + hydrogen chloride (Cl)	exchange of chlorine for hydroxyl	4.7	7.2
CSC1CC(Cl)C(=O)O1 + chlorine (ClCl) ⇌ CSC1(Cl)CC(Cl)C(=O)O1 + hydrogen chloride (Cl)	chlorination of a saturated carbon	-120.0	-116.5
CSC1CC(Cl)C(=O)O1 ⇌ CSC1C=CC(=O)O1 + hydrogen chloride (Cl)	loss of hydrogen chloride	32.8	-11.2
CSC1CC(F)C(=O)O1 + hydrogen peroxide (OO) ⇌ CS(=O)C1CC(F)C(=O)O1 + water (O)	oxidation of the sulfur atom with hydrogen peroxide	-213.7	-206.1
CSC1CC(F)C(=O)O1 + chlorine (ClCl) ⇌ CSC1OC(=O)C(F)C1Cl + hydrogen chloride (Cl)	chlorination of a saturated carbon	-105.6	-102.8
CSC1CC(F)C(=O)O1 + chlorine (ClCl) ⇌ O=C1OC(SCCl)CC1F + hydrogen chloride (Cl)	chlorination of a saturated carbon	-111.0	-107.7
CSC1CC(F)OC1=O + chlorine (ClCl) ⇌ CSC1C(=O)OC(F)C1Cl + hydrogen chloride (Cl)	chlorination of a saturated carbon	-108.4	-106.2
CSC1CC(F)OC1=O + hydrogen peroxide (OO) ⇌ CS(=O)C1CC(F)OC1=O + water (O)	oxidation of the sulfur atom with hydrogen peroxide	-216.3	-209.5
CSC1CC(F)OC1=O + chlorine (ClCl) ⇌ CSC1(Cl)CC(F)OC1=O + hydrogen chloride (Cl)	chlorination of a saturated carbon	-109.4	-105.4